Calculated electron affinities of radicals (isolated molecules, 298.15 K, ±3 kJ/mol):

radical	anion	electron affinity (kJ/mol)
[CH2]C(=O)Oc1ccc2ccc(CO)cc2n1	[CH2-]C(=O)Oc1ccc2ccc(CO)cc2n1	239.4
CC(=O)Oc1ccc2ccc(C[O])cc2n1	CC(=O)Oc1ccc2ccc(C[O-])cc2n1	235.4
[CH2]C(=O)Oc1ccc2ccc(F)nc2c1	[CH2-]C(=O)Oc1ccc2ccc(F)nc2c1	238.3
[CH2]C(=O)Oc1ccc2ccc(N)nc2c1	[CH2-]C(=O)Oc1ccc2ccc(N)nc2c1	218.0
CC(=O)Oc1ccc2ccc([NH])nc2c1	CC(=O)Oc1ccc2ccc([NH-])nc2c1	246.4
[CH2]C(=O)Oc1ccc2ccc(O)cc2n1	[CH2-]C(=O)Oc1ccc2ccc(O)cc2n1	233.3
CC(=O)Oc1ccc2ccc([O])cc2n1	CC(=O)Oc1ccc2ccc([O-])cc2n1	279.5
[CH2]C(=O)Oc1ccc2ccc(S)nc2c1	[CH2-]C(=O)Oc1ccc2ccc(S)nc2c1	234.1
CC(=O)Oc1ccc2ccc([S])nc2c1	CC(=O)Oc1ccc2ccc([S-])nc2c1	284.5
[CH2]C(=O)Oc1ccc2ccc([N+](=O)[O-])nc2c1	[CH2-]C(=O)Oc1ccc2ccc([N+](=O)[O-])nc2c1	259.0
[CH2]C(=O)Oc1ccc2cccnc2c1	[CH2-]C(=O)Oc1ccc2cccnc2c1	227.2
[CH2]C(=O)c1ccc2ccc(Br)nc2c1	[CH2-]C(=O)c1ccc2ccc(Br)nc2c1	228.1
[CH2]C(=O)c1ccc2ccc(C#N)cc2n1	[CH2-]C(=O)c1ccc2ccc(C#N)cc2n1	235.8
[CH2]C(=O)c1ccc2ccc(C(C)(C)C)nc2c1	[CH2-]C(=O)c1ccc2ccc(C(C)(C)C)nc2c1	209.8
[CH2]C(=O)c1ccc2ccc(C(C)=O)nc2c1	[CH2-]C(=O)c1ccc2ccc(C(C)=O)nc2c1	231.1
[CH2]C(=O)c1ccc2ccc(C(C)=O)cc2n1	[CH2-]C(=O)c1ccc2ccc(C(C)=O)cc2n1	223.1
[CH2]C(=O)c1ccc2ccc(C(C)C)nc2c1	[CH2-]C(=O)c1ccc2ccc(C(C)C)nc2c1	209.9